**Conformers (calculated, isolated molecules, atoms numbered as in the SMILES, hydrogens last, ±0.4 kJ/mol)**

**COC(=O)c1ncc([C@H](C)NO)cc1OCO**

conformer	shape	relative energy (kJ/mol)
1	C1-O2-C3-O4 -1°; O2-C3-C5-N6 -34°; C7-C8-C9-C10 -102°; C8-C9-N11-O12 -74°; C9-N11-O12-H27 121°; hydrogen bond O17-H···O4 1.95 Å	0.00
2	C1-O2-C3-O4 -2°; O2-C3-C5-N6 -44°; C7-C8-C9-C10 -2°; C8-C9-N11-O12 -179°; C9-N11-O12-H27 126°; hydrogen bond O17-H···O4 1.90 Å	0.73
3	C1-O2-C3-O4 -1°; O2-C3-C5-N6 -35°; C7-C8-C9-C10 70°; C8-C9-N11-O12 -166°; C9-N11-O12-H27 -125°; hydrogen bond O17-H···O4 1.95 Å	3.69
4	C1-O2-C3-O4 -2°; O2-C3-C5-N6 -48°; C7-C8-C9-C10 -106°; C8-C9-N11-O12 -74°; C9-N11-O12-H27 120°	4.62
5	C1-O2-C3-O4 -1°; O2-C3-C5-N6 -32°; C7-C8-C9-C10 -130°; C8-C9-N11-O12 -53°; C9-N11-O12-H27 -125°; hydrogen bond O17-H···O4 1.95 Å	6.41

**C1=CC(C2CC2)C=CC1**

conformer	shape	relative energy (kJ/mol)
1	C2-C3-C4-C5 152°	0.00
2	C2-C3-C4-C5 -82°	5.03

**C#Cc1ccc(CS(C)(=O)=O)cc1C#C**

conformer	shape	relative energy (kJ/mol)
1	C5-C6-C7-S8 69°; C6-C7-S8-C9 56°	0.00
2	C5-C6-C7-S8 90°; C6-C7-S8-C9 179°	6.13

**OCC[C@H]1CC[C@H](C(F)(F)F)O1**

conformer	shape	relative energy (kJ/mol)
1	H13-O1-C2-C3 -49°; O1-C2-C3-C4 73°; C2-C3-C4-C5 -176°; C6-C7-C8-F9 -179°; hydrogen bond O1-H···O12 2.02 Å	0.00
2	H13-O1-C2-C3 51°; O1-C2-C3-C4 -76°; C2-C3-C4-C5 -69°; C6-C7-C8-F9 179°; hydrogen bond O1-H···O12 2.01 Å	4.25
3	H13-O1-C2-C3 166°; O1-C2-C3-C4 -66°; C2-C3-C4-C5 179°; C6-C7-C8-F9 -60°	5.48
4	H13-O1-C2-C3 40°; O1-C2-C3-C4 -74°; C2-C3-C4-C5 -62°; C6-C7-C8-F9 -56°; hydrogen bond O1-H···O12 1.99 Å	6.64
5	H13-O1-C2-C3 79°; O1-C2-C3-C4 -51°; C2-C3-C4-C5 -163°; C6-C7-C8-F9 -175°	8.49

**OCC[C@H]1CC[C@@H](C(F)(F)F)O1**

conformer	shape	relative energy (kJ/mol)
1	H13-O1-C2-C3 -47°; O1-C2-C3-C4 74°; C2-C3-C4-C5 -175°; C6-C7-C8-F9 -67°; hydrogen bond O1-H···O12 2.02 Å	0.00
2	H13-O1-C2-C3 56°; O1-C2-C3-C4 -79°; C2-C3-C4-C5 -71°; C6-C7-C8-F9 -68°; hydrogen bond O1-H···O12 2.08 Å	2.97
3	H13-O1-C2-C3 172°; O1-C2-C3-C4 -66°; C2-C3-C4-C5 -179°; C6-C7-C8-F9 -66°	4.50
4	H13-O1-C2-C3 -48°; O1-C2-C3-C4 73°; C2-C3-C4-C5 -176°; C6-C7-C8-F9 57°; hydrogen bond O1-H···O12 2.05 Å	5.02
5	H13-O1-C2-C3 80°; O1-C2-C3-C4 -52°; C2-C3-C4-C5 -167°; C6-C7-C8-F9 54°	5.53

**CS(=O)(=O)CC(=O)c1ccc(Cl)cc1**

conformer	shape	relative energy (kJ/mol)
1	C1-S2-C5-C6 64°; S2-C5-C6-O7 -86°; C5-C6-C8-C9 166°	0.00
2	C1-S2-C5-C6 -65°; S2-C5-C6-O7 28°; C5-C6-C8-C9 174°	9.76